Calculated conformers (gas phase, atoms numbered as in the SMILES, hydrogens last, ±0.1 kcal/mol)

**CS(=O)(=O)c1ccncc1C#N**

conformer: shape | ΔE (kcal/mol)
1: C1-S2-C5-C6 117° | 0.00
2: C1-S2-C5-C6 1° | 4.69

**CS(=O)(=O)c1ccncc1C1CC1**

1: C1-S2-C5-C6 -109°; C9-C10-C11-C12 14° | 0.00
2: C1-S2-C5-C6 124°; C9-C10-C11-C12 42° | 1.56
3: C1-S2-C5-C6 14°; C9-C10-C11-C12 105° | 2.53

**CS(=O)(=O)c1ccncc1CO**

1: C1-S2-C5-C6 -93°; C9-C10-C11-O12 128°; C10-C11-O12-H21 92°; hydrogen bond O12-H···O3 2.02 Å | 0.00
2: C1-S2-C5-C6 101°; C9-C10-C11-O12 98°; C10-C11-O12-H21 74°; hydrogen bond O12-H···O3 2.00 Å | 0.10
3: C1-S2-C5-C6 99°; C9-C10-C11-O12 -13°; C10-C11-O12-H21 171° | 2.91
4: C1-S2-C5-C6 -100°; C9-C10-C11-O12 14°; C10-C11-O12-H21 71° | 3.50
5: C1-S2-C5-C6 13°; C9-C10-C11-O12 10°; C10-C11-O12-H21 -178° | 4.97

**CS(=O)(=O)c1ccncc1O**

1: C1-S2-C5-C6 91°; C9-C10-O11-H18 168°; hydrogen bond O11-H···O3 1.83 Å | 0.00
2: C1-S2-C5-C6 121°; C9-C10-O11-H18 4° | 5.54

**CS(=O)(=O)c1ccncc1S(C)(=O)=O**

1: C1-S2-C5-C6 -105°; C9-C10-S11-C12 -103° | 0.00
2: C1-S2-C5-C6 -102°; C9-C10-S11-C12 21° | 7.33
3: C1-S2-C5-C6 -134°; C9-C10-S11-C12 -26° | 8.38

**CS(=O)(=O)c1cnccc1Br**

1: C1-S2-C5-C6 112° | 0.00
2: C1-S2-C5-C6 -1° | 3.60